Calculated bonds broken and formed (isolated molecules, 298.15 K, bond dissociation enthalpies in kJ/mol, from a machine-learned potential, ±2 kJ/mol)

ClC1CCC(Br)C1 + ClCl (chlorine) -> ClC1CC(Cl)C(Br)C1 + Cl (hydrogen chloride); broken C-H in ClC1CCC(Br)C1 393.8, Cl-Cl in ClCl (chlorine) 242.0; formed C-Cl in ClC1CC(Cl)C(Br)C1 328.4, H-Cl in Cl (hydrogen chloride) 431.1; ΔH 635.8 - 759.5 = -123.7 kJ/mol

ClC1CCC(Cl)C1 + Cl (hydrogen chloride) -> ClC1CC(Cl)C(Cl)C1 + [H][H] (hydrogen); broken C-H in ClC1CCC(Cl)C1 401.3, Cl-H in Cl (hydrogen chloride) 431.1; formed C-Cl in ClC1CC(Cl)C(Cl)C1 335.6, H-H in [H][H] (hydrogen) 435.4; ΔH 832.4 - 771.0 = 61.4 kJ/mol